## Electron affinities of radicals (calculated, isolated molecules, 298.15 K, ±3 kJ/mol)

| radical | anion | electron affinity (kJ/mol) |
| --- | --- | --- |
| [NH]C1CSC1NC(=O)NC1NCCCN1 | [NH-]C1CSC1NC(=O)NC1NCCCN1 | 197 |
| NC1CSC1[N]C(=O)NC1NCCCN1 | NC1CSC1[N-]C(=O)NC1NCCCN1 | 291 |
| NC1CSC1NC(=O)[N]C1NCCCN1 | NC1CSC1NC(=O)[N-]C1NCCCN1 | 299 |
| NC1CSC1NC(=O)NC1[N]CCCN1 | NC1CSC1NC(=O)NC1[N-]CCCN1 | 186 |
| NC1CSCC1CC[O] | NC1CSCC1CC[O-] | 239 |
| [NH]C1CSc2c[nH]cc21 | [NH-]C1CSc2c[nH]cc21 | 114 |
| NC1CSC2=C[N]C=C21 | NC1CSc2c[n-]cc21 | 223 |